Tautomers, computed (gas phase, 298.15 K, from a machine-learned potential, ±3 kJ/mol)

tautomer A: tautomer B; ΔH (A to B) (kJ/mol); ΔG (A to B) (kJ/mol); B at equilibrium (%)
OB(O)c1cccc(CC=C(O)O)c1: O=C(O)CCc1cccc(B(O)O)c1; -108.0; -106.5; >99